**Effects of one substituent (calculated, gas phase, 298.15 K, machine-learned potential, ±2 kJ/mol)**

**Addition of methanol to the carbonyl group with CO**

substituent	molecule	product	reaction enthalpy (kJ/mol)
4-nitrophenyl	O=C(C[SiH3])Cc1ccc([N+](=O)[O-])cc1	COC(O)(C[SiH3])Cc1ccc([N+](=O)[O-])cc1	-36
acetamido	CC(=O)NCC(=O)C[SiH3]	COC(O)(C[SiH3])CNC(C)=O	-36
oxiranyl	O=C(C[SiH3])CC1CO1	COC(O)(C[SiH3])CC1CO1	-35
phenyl	O=C(C[SiH3])Cc1ccccc1	COC(O)(C[SiH3])Cc1ccccc1	-34
4-methylphenyl	Cc1ccc(CC(=O)C[SiH3])cc1	COC(O)(C[SiH3])Cc1ccc(C)cc1	-34
4-fluorophenyl	O=C(C[SiH3])Cc1ccc(F)cc1	COC(O)(C[SiH3])Cc1ccc(F)cc1	-33
H	CC(=O)C[SiH3]	COC(C)(O)C[SiH3]	-33
hydroxy	O=C(CO)C[SiH3]	COC(O)(CO)C[SiH3]	-31

**Bond dissociation enthalpy**

substituent	molecule	product	bond dissociation enthalpy (kJ/mol)
acetyl	COC(=O)CC(=O)CC(C)=O	COC(=O)[CH]C(=O)CC(C)=O + [H]	385
nitro	COC(=O)CC(=O)C[N+](=O)[O-]	COC(=O)[CH]C(=O)C[N+](=O)[O-] + [H]	386
methyl	CCC(=O)CC(=O)OC	CCC(=O)[CH]C(=O)OC + [H]	387
vinyl	C=CCC(=O)CC(=O)OC	C=CCC(=O)[CH]C(=O)OC + [H]	388
phenyl	COC(=O)CC(=O)Cc1ccccc1	COC(=O)[CH]C(=O)Cc1ccccc1 + [H]	389
isopropyl	COC(=O)CC(=O)CC(C)C	COC(=O)[CH]C(=O)CC(C)C + [H]	390
phosphonooxy	COC(=O)CC(=O)COP(=O)(O)O	COC(=O)[CH]C(=O)COP(=O)(O)O + [H]	393
methoxy	COCC(=O)CC(=O)OC	COCC(=O)[CH]C(=O)OC + [H]	396

substituent	molecule	product	bond dissociation enthalpy (kJ/mol)
carbamoyl	CC(=O)Nc1cc2cccc(C(N)=O)c2[nH]1	CC(=O)Nc1cc2cc[c]c(C(N)=O)c2[nH]1 + [H]	465
tert-butyl	CC(=O)Nc1cc2cccc(C(C)(C)C)c2[nH]1	CC(=O)Nc1cc2cc[c]c(C(C)(C)C)c2[nH]1 + [H]	466
dimethylamino	CC(=O)Nc1cc2cccc(N(C)C)c2[nH]1	CC(=O)Nc1cc2cc[c]c(N(C)C)c2[nH]1 + [H]	472
ethyl	CCc1cccc2cc(NC(C)=O)[nH]c12	CCc1[c]ccc2cc(NC(C)=O)[nH]c12 + [H]	473
methoxy	COc1cccc2cc(NC(C)=O)[nH]c12	COc1[c]ccc2cc(NC(C)=O)[nH]c12 + [H]	474
methoxycarbonyl	COC(=O)c1cccc2cc(NC(C)=O)[nH]c12	COC(=O)c1[c]ccc2cc(NC(C)=O)[nH]c12 + [H]	477
carboxy	CC(=O)Nc1cc2cccc(C(=O)O)c2[nH]1	CC(=O)Nc1cc2cc[c]c(C(=O)O)c2[nH]1 + [H]	478
ethynyl	C#Cc1cccc2cc(NC(C)=O)[nH]c12	C#Cc1[c]ccc2cc(NC(C)=O)[nH]c12 + [H]	478